Bond dissociation enthalpies (calculated, isolated molecules, 298.15 K, some bonds left out, machine-learned potential, ±0.5 kcal/mol)

CC#CC1OC1C#N:

bond,radicals formed,bond dissociation enthalpy (kcal/mol)
C-H,[CH2]C#CC1OC1C#N + [H],91.3
C-H,CC#C[C]1OC1C#N + [H],98.1
C-H,CC#CC1O[C]1C#N + [H],99.9
C-C,CC#CC1[CH]O1 + [C]#N,120.6
C-C,[CH3] + [C]#CC1OC1C#N,127.9
C-C,[C]#CC + N#CC1[CH]O1,128.9

CCCC=NCBr:

bond,radicals formed,bond dissociation enthalpy (kcal/mol)
C-Br,[CH2]N=CCCC + [Br],58.5
C-N,CCCC=[N] + [CH2]Br,73.8
C-C,[CH2]C + [CH2]C=NCBr,77.5
C-H,CC[CH]C=NCBr + [H],86.8
C-H,CCCC=N[CH]Br + [H],87.3
C-C,[CH3] + [CH2]CC=NCBr,89.7
C-C,[CH2]CC + [CH]=NCBr,92.1
C-H,CCC[C]=NCBr + [H],97.5
C-H,C[CH]CC=NCBr + [H],98.6
C-H,[CH2]CCC=NCBr + [H],101.3

O=c1ccn(-c2ccc(Cl)cc2)cc1:

bond,radicals formed,bond dissociation enthalpy (kcal/mol)
C-N,O=C1C=C[N]C=C1 + Clc1cc[c]cc1,89.8
C-Cl,O=c1ccn(-c2cc[c]cc2)cc1 + [Cl],96.8
C-H,O=c1c[c]n(-c2ccc(Cl)cc2)cc1 + [H],111.8
C-H,O=c1ccn(-c2[c]cc(Cl)cc2)cc1 + [H],113.8
C-H,O=c1ccn(-c2c[c]c(Cl)cc2)cc1 + [H],114.9
C-H,O=c1[c]cn(-c2ccc(Cl)cc2)cc1 + [H],115.8

COC(=O)C(N)C(=O)NCc1ccc(F)cc1:

bond,radicals formed,bond dissociation enthalpy (kcal/mol)
C-C,COC(=O)[CH]N + O=[C]NCc1ccc(F)cc1,69.8
C-H,COC(=O)[C](N)C(=O)NCc1ccc(F)cc1 + [H],71.2
C-N,COC(=O)[CH]C(=O)NCc1ccc(F)cc1 + [NH2],78.9
C-C,CO[C]=O + N[CH]C(=O)NCc1ccc(F)cc1,79.9
C-H,COC(=O)C(N)C(=O)N[CH]c1ccc(F)cc1 + [H],82.6
C-N,COC(=O)C(N)C([NH])=O + [CH2]c1ccc(F)cc1,87.4
C-C,[CH2]NC(=O)C(N)C(=O)OC + Fc1cc[c]cc1,96.9
C-H,[CH2]OC(=O)C(N)C(=O)NCc1ccc(F)cc1 + [H],100.0
C-N,COC(=O)C(N)[C]=O + [NH]Cc1ccc(F)cc1,100.2
C-O,C[O] + NC([C]=O)C(=O)NCc1ccc(F)cc1,101.5
N-H,COC(=O)C([NH])C(=O)NCc1ccc(F)cc1 + [H],102.1
N-H,COC(=O)C(N)C(=O)[N]Cc1ccc(F)cc1 + [H],111.8
C-H,COC(=O)C(N)C(=O)NCc1[c]cc(F)cc1 + [H],113.7
C-H,COC(=O)C(N)C(=O)NCc1c[c]c(F)cc1 + [H],115.0
C-F,COC(=O)C(N)C(=O)NCc1cc[c]cc1 + [F],126.6

OCC1CCN(O)C1:

bond,radicals formed,bond dissociation enthalpy (kcal/mol)
N-O,OCC1CC[N]C1 + [OH],61.4
O-H,[O]N1CCC(CO)C1 + [H],74.5
C-C,[CH2]O + ON1C[CH]CC1,86.1
C-H,O[CH]C1CCN(O)C1 + [H],93.2
C-H,OCC1C[CH]N(O)C1 + [H],94.4
C-H,OCC1[CH]N(O)CC1 + [H],95.0
C-O,[OH] + [CH2]C1CCN(O)C1,95.7
C-H,OC[C]1CCN(O)C1 + [H],97.7
C-H,OCC1[CH]CN(O)C1 + [H],98.4
O-H,[O]CC1CCN(O)C1 + [H],105.7

COc1nc(C(C)=O)cs1:

bond,radicals formed,bond dissociation enthalpy (kcal/mol)
C-O,[CH3] + CC(=O)c1csc([O])n1,59.4
C-C,COc1nc([C]=O)cs1 + [CH3],87.6
C-H,[CH2]C(=O)c1csc(OC)n1 + [H],95.8
C-H,[CH2]Oc1nc(C(C)=O)cs1 + [H],99.6
C-C,COc1n[c]cs1 + C[C]=O,101.1
C-O,C[O] + CC(=O)c1cs[c]n1,104.7
C-H,COc1nc(C(C)=O)[c]s1 + [H],120.1

CN=C(C)c1ccc(C#N)cc1:

bond,radicals formed,bond dissociation enthalpy (kcal/mol)
C-N,[CH3] + CC(=[N])c1ccc(C#N)cc1,73.8
C-H,[CH2]N=C(C)c1ccc(C#N)cc1 + [H],82.9
C-C,CN=[C]c1ccc(C#N)cc1 + [CH3],86.6
C-H,[CH2]C(=NC)c1ccc(C#N)cc1 + [H],93.1
C-C,C[C]=NC + N#Cc1cc[c]cc1,101.0
C-H,CN=C(C)c1c[c]c(C#N)cc1 + [H],114.2
C-H,CN=C(C)c1[c]cc(C#N)cc1 + [H],114.7
C-C,CN=C(C)c1cc[c]cc1 + [C]#N,134.1

Clc1ccc2cccc(Br)c2c1:

bond,radicals formed,bond dissociation enthalpy (kcal/mol)
C-Br,Clc1ccc2ccc[c]c2c1 + [Br],82.3
C-Cl,[Cl] + Brc1cccc2cc[c]cc12,96.9
C-H,Clc1ccc2c[c]cc(Br)c2c1 + [H],113.2
C-H,Clc1c[c]c2cccc(Br)c2c1 + [H],113.4
C-H,Clc1ccc2[c]ccc(Br)c2c1 + [H],113.7
C-H,Clc1ccc2cc[c]c(Br)c2c1 + [H],113.9
C-H,Clc1[c]cc2cccc(Br)c2c1 + [H],114.8
C-H,Clc1[c]c2c(Br)cccc2cc1 + [H],115.0